**Calculated geometry and vibrations of OC/C=C\[C@H](O)F, C4H7FO2 (isolated molecules, Å, at the energy minimum)**

Frequencies (harmonic, cm-1): 74, 166, 215, 263, 279, 483, 490, 540, 603, 709, 718, 819, 851, 934, 975, 994, 1019, 1116, 1180, 1235, 1253, 1354, 1389, 1402, 1427, 1443, 1496, 1502, 1713, 3018, 3086, 3130, 3150, 3185, 3679, 3784
Zero-point energy: 71.0 kcal/mol
Entropy at 298.15 K (vibrations below 60 cm^-1 counted as 60): 347.5 J/(mol K)
Rotational constants (GHz): 3.696, 2.266, 1.925

14
C4H7FO2
H -2.065 -0.490 -1.133
F -0.163 1.716 1.007
C 0.050 -0.331 -1.199
H 1.816 0.752 -1.237
C 0.977 0.442 -0.629
H 0.196 -0.591 -2.242
C 1.010 0.958 0.786
H -1.209 -1.983 -0.800
H -1.456 0.177 0.980
H 1.829 1.658 0.921
H 0.430 -0.646 1.602
C -1.200 -0.909 -0.610
O 1.126 0.008 1.762
O -1.341 -0.761 0.790